# Computed bond lengths and angles of CCc1c(N)ccc2c1[C@@H](Cl)[C@@H](Cl)CC[C@H]2F (isolated molecules, atoms numbered as in the SMILES, hydrogens last)

bond,length (Å)
C1-C2,1.530
C2-C3,1.510
C3:C4,1.407
C4-N5,1.397
C4:C6,1.390
C6:C7,1.382
C7:C8,1.392
C8:C9,1.408
C9-C10,1.511
C10-Cl11,1.795
C10-C12,1.526
C12-Cl13,1.798
C12-C14,1.513
C14-C15,1.521
C15-C16,1.515
C16-F17,1.398
C9:C3,1.406
C16-C8,1.507

angle,value (degrees)
C1-C2-C3,113.1
C2-C3-C4,117.7
C2-C3-C9,122.7
C4-C3-C9,119.6
C3-C4-N5,120.7
C3-C4-C6,119.7
N5-C4-C6,119.4
C4-C6-C7,119.9
C6-C7-C8,122.0
C7-C8-C9,118.3
C7-C8-C16,115.7
C9-C8-C16,125.9
C8-C9-C10,123.1
C8-C9-C3,120.3